## Bond dissociation enthalpies (computed, gas phase, 298.15 K, machine-learned potential, ±0.5 kcal/mol)

### C=Cc1cnc(C2CC2)nc1

bond: radicals formed; bond dissociation enthalpy (kcal/mol)
- C-C: [CH]=C (vinyl radical) + [c]1cnc(C2CC2)nc1; 117.8
- C-C: C=Cc1cn[c]nc1 + [CH]1CC1; 114.2
- C-H: [CH]=Cc1cnc(C2CC2)nc1 + [H] (hydrogen atom); 111.0
- C-H: C=Cc1cnc(C2[CH]C2)nc1 + [H] (hydrogen atom); 109.0
- C-H: C=Cc1[c]nc(C2CC2)nc1 + [H] (hydrogen atom); 106.1
- C-H: C=[C]c1cnc(C2CC2)nc1 + [H] (hydrogen atom); 103.6
- C-H: C=Cc1cnc([C]2CC2)nc1 + [H] (hydrogen atom); 102.0

### C=Cc1cnc(C=O)nc1

- C-C: [CH]=C (vinyl radical) + O=Cc1nc[c]cn1; 118.0
- C-H: [CH]=Cc1cnc(C=O)nc1 + [H] (hydrogen atom); 111.2
- C-H: C=Cc1[c]nc(C=O)nc1 + [H] (hydrogen atom); 106.7
- C-H: C=[C]c1cnc(C=O)nc1 + [H] (hydrogen atom); 101.9
- C-C: C=Cc1cn[c]nc1 + [CH]=O (formyl radical); 92.0
- C-H: C=Cc1cnc([C]=O)nc1 + [H] (hydrogen atom); 91.5

### C=Cc1cnc(CN)nc1

- C-C: [CH]=C (vinyl radical) + NCc1nc[c]cn1; 117.7
- C-H: [CH]=Cc1cnc(CN)nc1 + [H] (hydrogen atom); 111.1
- C-H: C=Cc1[c]nc(CN)nc1 + [H] (hydrogen atom); 105.1
- C-H: C=[C]c1cnc(CN)nc1 + [H] (hydrogen atom); 103.7
- N-H: C=Cc1cnc(C[NH])nc1 + [H] (hydrogen atom); 100.0
- C-C: C=Cc1cn[c]nc1 + [CH2]N; 95.3
- C-N: [CH2]c1ncc(C=C)cn1 + [NH2] (amino radical); 74.8
- C-H: C=Cc1cnc([CH]N)nc1 + [H] (hydrogen atom); 74.8

### C=Cc1cnc(Cl)nc1

- C-C: [CH]=C (vinyl radical) + Clc1nc[c]cn1; 118.4
- C-H: [CH]=Cc1cnc(Cl)nc1 + [H] (hydrogen atom); 111.1
- C-H: C=Cc1[c]nc(Cl)nc1 + [H] (hydrogen atom); 106.3
- C-H: C=[C]c1cnc(Cl)nc1 + [H] (hydrogen atom); 103.6
- C-Cl: C=Cc1cn[c]nc1 + [Cl] (chlorine atom); 93.8